# Conformers of c1ccc(NC[C@H]2C[C@@H]3CCCC[C@H]3CN2)cc1 (calculated, isolated molecules, atoms numbered as in the SMILES, hydrogens last, from a machine-learned potential, ±0.4 kJ/mol)

conformer,shape,ΔE (kJ/mol)
1,C3-C4-N5-C6 21°; C4-N5-C6-C7 172°; N5-C6-C7-C8 178°,0.0
2,C3-C4-N5-C6 -31°; C4-N5-C6-C7 -67°; N5-C6-C7-C8 173°,4.5
3,C3-C4-N5-C6 16°; C4-N5-C6-C7 -89°; N5-C6-C7-C8 178°,5.6
4,C3-C4-N5-C6 152°; C4-N5-C6-C7 113°; N5-C6-C7-C8 -180°,7.8
5,C3-C4-N5-C6 164°; C4-N5-C6-C7 -177°; N5-C6-C7-C8 62°,12.9